Distorted molecules: calculated positions (Å), displacements from the relaxed shape (Å), forces (eV/Å, ±0.009) and work on the way back, half of force times distance (eV); atoms in the order of the SMILES, hydrogens last

C=C[C@H](CC(=O)O)C[C@H](C=C)C(C)=O

atom x y z dx dy dz Fx Fy Fz work
C1 1.03 2.32 1.06 0.00 0.00 0.00 0.02 -0.03 -0.01 0.00
C2 1.36 1.13 0.56 0.00 0.00 0.00 0.00 0.04 -0.01 0.00
C3 0.86 -0.17 1.14 0.00 0.00 0.00 -0.21 0.26 -0.13 0.00
C4 2.00 -1.05 1.69 0.00 0.00 0.00 -0.06 -0.05 -0.04 0.00
C5 2.80 -1.73 0.61 0.00 0.00 0.00 0.04 0.06 -0.03 0.00
O6 2.74 -2.90 0.34 0.00 0.00 0.00 0.00 -0.05 0.00 0.00
O7 3.61 -0.88 -0.05 0.00 0.00 0.00 -0.01 -0.01 0.01 0.00
C8 0.01 -0.96 0.14 0.00 0.00 0.00 1.51 -1.30 -0.80 0.00
C9 -1.13 -0.30 -0.50 0.09 -0.11 -0.16 -4.06 4.60 6.45 0.95
C10 -2.25 -1.12 -0.92 0.00 0.00 0.00 -0.07 -1.52 -1.52 0.00
C11 -3.52 -1.17 -0.54 0.00 0.00 0.00 0.21 0.26 0.21 0.00
C12 -0.87 0.81 -1.45 0.00 0.00 0.00 0.61 -0.49 -1.42 0.00
C13 -1.71 2.06 -1.50 0.00 0.00 0.00 -0.01 -0.14 0.38 0.00
O14 -0.01 0.57 -2.26 0.00 0.00 0.00 0.65 0.66 -0.79 0.00
H15 0.38 2.41 1.92 0.00 0.00 0.00 -0.01 0.00 0.01 0.00
H16 1.41 3.23 0.62 0.00 0.00 0.00 0.00 0.00 0.00 0.00
H17 2.01 1.06 -0.30 0.00 0.00 0.00 -0.01 -0.01 0.01 0.00
H18 0.23 0.08 2.00 0.00 0.00 0.00 -0.04 0.00 -0.02 0.00
H19 1.58 -1.83 2.31 0.00 0.00 0.00 0.00 -0.01 0.00 0.00
H20 2.67 -0.43 2.29 0.00 0.00 0.00 -0.03 0.01 -0.02 0.00
H21 4.05 -1.40 -0.73 0.00 0.00 0.00 0.00 0.00 0.00 0.00
H22 0.60 -1.24 -0.73 0.00 0.00 0.00 0.67 -0.41 0.24 0.00
H23 -0.32 -1.89 0.62 0.00 0.00 0.00 -0.06 0.05 -0.06 0.00
H24 -1.68 0.36 0.49 0.00 0.00 0.00 1.23 -1.41 -2.20 0.00
H25 -1.89 -1.77 -1.71 0.00 0.00 0.00 -0.49 -0.44 -0.25 0.00
H26 -4.22 -1.85 -1.00 0.00 0.00 0.00 0.08 0.01 -0.02 0.00
H27 -3.90 -0.52 0.24 0.00 0.00 0.00 0.03 0.03 0.02 0.00
H28 -1.45 2.68 -0.65 0.00 0.00 0.00 -0.03 -0.01 -0.03 0.00
H29 -2.77 1.80 -1.41 0.00 0.00 0.00 0.00 -0.01 0.01 0.00
H30 -1.53 2.60 -2.42 0.00 0.00 0.00 0.07 -0.07 -0.02 0.00

Sum of the work: 0.95 eV. Energy above the relaxed shape: 1.10 eV

O=[N+]([O-])c1ccc(C/N=C/C2CCC2)cc1

atom x y z dx dy dz Fx Fy Fz work
O1 6.03 -0.62 0.33 0.01 0.11 -0.06 -2.55 -3.32 -0.69 0.17
N2 5.00 -1.58 -0.12 -0.06 -0.31 0.02 1.10 19.01 22.36 2.76
O3 5.13 -2.08 -0.99 0.00 -0.02 0.08 1.59 -13.74 -20.35 0.68
C4 3.74 -1.07 0.64 0.02 -0.12 0.26 -2.89 -4.09 -6.11 0.58
C5 3.65 -0.06 1.48 0.04 0.00 0.05 -4.50 0.42 2.24 0.03
C6 2.25 0.24 1.94 -0.09 0.00 0.04 0.62 -0.14 -1.84 0.06
C7 1.02 -0.39 1.19 -0.18 -0.05 -0.14 8.47 4.65 4.76 1.21
C8 -0.11 0.21 1.78 0.05 0.21 -0.10 -1.01 -5.60 4.75 0.85
N9 -1.16 -0.01 1.03 0.04 0.14 0.15 -3.13 -1.75 -4.42 0.52
C10 -1.85 0.97 0.77 0.09 0.11 0.10 -3.02 -2.90 -5.26 0.56
C11 -2.83 0.94 -0.41 0.19 0.08 -0.06 -6.46 -4.71 8.59 1.06
C12 -3.27 -0.32 -1.27 -0.06 0.04 -0.01 6.85 1.75 -1.68 0.16
C13 -3.44 0.70 -2.57 0.07 0.08 -0.15 -4.01 -2.41 6.78 0.75
C14 -2.78 1.58 -1.56 0.02 -0.15 0.06 4.22 9.17 -9.87 0.94
C15 1.36 -1.23 0.19 0.01 0.00 -0.08 -11.19 -1.25 0.28 0.07
C16 2.51 -1.56 -0.15 -0.11 -0.01 0.06 10.63 -2.59 -2.05 0.63
H17 4.49 0.37 1.89 0.00 -0.01 0.04 1.64 1.03 0.99 -0.01
H18 2.21 1.08 2.77 -0.02 0.13 0.06 -0.37 -1.95 -1.91 0.18
H19 -0.45 -0.70 2.52 -0.06 0.00 -0.17 1.45 2.02 0.20 0.06
H20 -0.04 1.13 2.29 0.10 0.13 -0.03 0.54 1.38 0.54 -0.11
H21 -1.58 1.73 1.32 0.22 -0.07 0.09 0.44 5.49 2.29 0.04
H22 -3.95 1.10 0.08 0.01 -0.05 -0.04 2.37 0.53 -0.64 -0.01
H23 -2.24 -0.74 -1.39 0.02 0.13 0.01 -0.62 -0.47 -0.41 0.04
H24 -3.84 -1.08 -1.00 0.13 0.01 -0.01 -3.01 -2.65 1.29 0.22
H25 -3.14 0.32 -3.44 -0.02 -0.05 -0.03 1.75 -0.86 -3.20 -0.05
H26 -4.54 0.68 -2.49 0.04 -0.14 0.01 0.30 1.16 -0.77 0.08
H27 -1.68 1.73 -2.03 0.06 -0.04 -0.16 -1.75 -0.48 1.39 0.15
H28 -3.14 2.63 -1.67 0.08 -0.10 -0.03 0.31 -0.34 0.58 -0.02
H29 0.38 -1.84 -0.19 -0.10 -0.17 -0.02 2.34 1.67 0.01 0.26
H30 2.67 -2.20 -1.11 -0.08 0.04 -0.08 -0.10 0.96 2.14 0.06

Sum of the work: 11.91 eV. Energy above the relaxed shape: 11.83 eV

CC(=O)O[C@H]1C(=O)NC(=O)[C@@H]1Br

atom x y z dx dy dz Fx Fy Fz work
C1 -1.83 0.86 2.30 -0.02 0.03 0.01 0.14 -1.24 -0.08 0.02
C2 -0.82 0.50 1.29 -0.06 0.00 0.01 3.04 0.42 -0.61 0.09
O3 0.41 0.68 1.37 -0.01 0.01 -0.03 -2.22 -0.31 0.28 -0.01
O4 -1.33 -0.02 0.16 -0.02 0.02 -0.01 -0.10 -0.34 -0.15 0.00
C5 -0.38 -0.27 -0.87 0.02 0.03 0.01 -1.06 -1.68 -0.89 0.04
C6 0.44 0.93 -1.23 0.01 0.00 0.03 0.79 -1.30 -0.47 0.00
O7 0.02 2.02 -1.36 -0.02 -0.04 0.00 -0.54 2.29 -0.08 0.04
N8 1.70 0.47 -1.57 0.00 0.00 -0.03 0.28 -0.85 0.46 0.01
C9 1.95 -0.86 -1.21 0.01 -0.01 -0.02 -0.28 0.32 -0.31 0.00
O10 2.99 -1.45 -1.32 0.01 -0.02 -0.02 -0.14 0.27 0.00 0.00
C11 0.64 -1.40 -0.68 0.01 0.00 -0.06 0.15 0.30 2.51 0.07
Br12 0.18 -3.07 -1.46 0.00 0.02 -0.03 -0.16 -0.29 -0.23 0.00
H13 -2.50 1.57 1.88 -0.01 0.00 0.00 -0.65 0.75 -0.25 0.00
H14 -2.39 -0.03 2.57 0.01 0.03 0.05 -0.22 -0.13 -0.12 0.01
H15 -1.34 1.20 3.16 0.00 -0.01 -0.03 0.42 0.65 0.79 0.02
H16 -0.99 -0.58 -1.75 0.03 -0.02 -0.01 0.33 0.65 0.65 0.00
H17 2.45 1.07 -1.84 0.00 -0.01 0.00 0.25 0.41 -0.18 0.00
H18 0.77 -1.58 0.44 0.01 0.00 0.00 -0.01 0.08 -1.34 0.00

Sum of the work: 0.30 eV. Energy above the relaxed shape: 0.29 eV

C=CC/C=C/[C@H](CC(=O)O)OC=C

atom x y z dx dy dz Fx Fy Fz work
C1 -2.72 -3.14 0.87 -0.04 -0.01 -0.07 9.16 2.67 3.55 0.32
C2 -1.72 -2.51 0.12 0.03 0.07 -0.04 -4.31 -2.35 -0.74 0.13
C3 -0.37 -2.28 0.66 0.00 -0.04 0.04 1.17 2.00 -2.27 0.09
C4 -0.06 -0.78 0.64 0.07 -0.02 0.10 -1.72 -3.47 0.77 -0.01
C5 0.77 -0.17 -0.10 0.01 0.01 0.17 3.52 -0.07 -5.21 0.43
C6 0.88 1.20 -0.48 0.00 -0.11 -0.04 0.64 5.03 5.31 0.38
C7 0.37 1.72 -1.72 0.07 -0.03 0.06 -3.83 1.93 -3.69 0.27
C8 -1.20 1.39 -1.94 -0.06 0.03 -0.02 -0.53 -4.70 -0.17 0.05
O9 -1.66 0.46 -2.70 -0.05 -0.21 0.08 1.87 4.31 2.49 0.40
O10 -1.95 1.88 -0.90 -0.05 -0.01 0.03 0.69 0.37 -1.09 0.04
O11 2.30 1.69 -0.54 0.06 -0.03 -0.06 -1.32 -0.82 0.66 0.05
C12 2.91 1.77 0.70 -0.01 0.01 0.00 2.77 1.12 -5.41 0.01
C13 2.46 1.36 1.81 -0.01 -0.09 -0.10 1.50 0.89 7.97 0.45
H14 -2.43 -3.37 2.02 0.04 0.02 0.05 -0.88 0.50 -2.76 0.08
H15 -3.60 -3.38 0.59 0.07 -0.02 0.03 -5.86 -1.51 -2.19 0.22
H16 -1.97 -2.40 -1.04 0.02 -0.07 -0.17 0.95 0.19 2.67 0.22
H17 0.31 -2.81 -0.01 -0.06 -0.06 0.00 0.42 0.09 -0.06 0.02
H18 -0.19 -2.62 1.62 0.04 -0.04 -0.02 -0.26 -1.00 2.00 0.01
H19 -0.75 -0.23 1.18 0.01 -0.10 0.02 -1.46 1.41 1.59 0.06
H20 1.39 -0.65 -0.90 0.00 0.13 0.02 -0.34 -0.86 1.16 0.04
H21 0.40 1.91 0.39 0.04 0.09 0.02 0.78 -1.57 -1.73 0.07
H22 0.81 1.20 -2.60 -0.05 -0.09 -0.01 0.09 0.90 0.47 0.05
H23 0.37 2.92 -1.73 -0.02 0.08 0.13 0.69 -2.77 -0.21 0.13
H24 -2.85 1.57 -0.99 -0.05 -0.02 0.10 0.07 -0.19 -0.21 0.01
H25 3.94 2.14 0.46 0.02 0.02 -0.07 -1.10 -0.43 0.87 0.05
H26 1.47 1.17 2.14 -0.02 0.10 0.03 -0.49 -0.56 -0.29 0.03
H27 3.22 1.66 2.87 0.07 0.09 0.13 -2.22 -1.09 -3.48 0.35

Sum of the work: 3.94 eV. Energy above the relaxed shape: 4.07 eV